**Bond strengths (calculated, isolated molecules, 298.15 K, some bonds left out, from a machine-learned potential, ±2 kJ/mol)**

**Cc1ccc(NCOCc2cccnc2)cc1N**

| bond | radicals formed | bond dissociation enthalpy (kJ/mol) |
| --- | --- | --- |
| C-N | Cc1ccc([NH])cc1N + [CH2]OCc1cccnc1 | 317 |
| C-O | Cc1ccc(NC[O])cc1N + [CH2]c1cccnc1 | 318 |
| C-O | [CH2]Nc1ccc(C)c(N)c1 + [O]Cc1cccnc1 | 349 |
| C-H | Cc1ccc(NCO[CH]c2cccnc2)cc1N + [H] | 358 |
| C-H | [CH2]c1ccc(NCOCc2cccnc2)cc1N + [H] | 369 |
| N-H | Cc1ccc(NCOCc2cccnc2)cc1[NH] + [H] | 375 |
| N-H | Cc1ccc([N]COCc2cccnc2)cc1N + [H] | 382 |
| C-H | Cc1ccc(N[CH]OCc2cccnc2)cc1N + [H] | 403 |
| C-C | [CH2]OCNc1ccc(C)c(N)c1 + [c]1cccnc1 | 427 |
| C-N | Cc1cc[c]cc1N + [NH]COCc1cccnc1 | 435 |
| C-N | Cc1[c]cc(NCOCc2cccnc2)cc1 + [NH2] | 438 |
| C-C | [CH3] + Nc1[c]ccc(NCOCc2cccnc2)c1 | 438 |
| C-H | Cc1ccc(NCOCc2[c]nccc2)cc1N + [H] | 445 |
| C-H | Cc1ccc(NCOCc2cc[c]nc2)cc1N + [H] | 449 |
| C-H | Cc1[c]cc(NCOCc2cccnc2)cc1N + [H] | 470 |
| C-H | Cc1ccc(NCOCc2[c]ccnc2)cc1N + [H] | 473 |
| C-H | Cc1ccc(NCOCc2c[c]cnc2)cc1N + [H] | 474 |
| C-H | Cc1ccc(NCOCc2cccnc2)[c]c1N + [H] | 475 |
| C-H | Cc1c[c]c(NCOCc2cccnc2)cc1N + [H] | 479 |

**CC(C)(C)C1CC(S)OC1=O**

| bond | radicals formed | bond dissociation enthalpy (kJ/mol) |
| --- | --- | --- |
| C-S | CC(C)(C)C1C[CH]OC1=O + [SH] | 306 |
| C-C | C[C](C)C + O=C1[CH]CC(S)O1 | 343 |
| C-C | [CH3] + C[C](C)C1CC(S)OC1=O | 363 |
| S-H | CC(C)(C)C1CC([S])OC1=O + [H] | 370 |
| C-H | CC(C)(C)[C]1CC(S)OC1=O + [H] | 384 |
| C-H | CC(C)(C)C1C[C](S)OC1=O + [H] | 393 |
| C-H | CC(C)(C)C1[CH]C(S)OC1=O + [H] | 411 |
| C-H | [CH2]C(C)(C)C1CC(S)OC1=O + [H] | 431 |

**CS(=O)(=O)c1ccc2ccc(CN)nc2c1**

| bond | radicals formed | bond dissociation enthalpy (kJ/mol) |
| --- | --- | --- |
| C-S | [CH3] + NCc1ccc2ccc([S](=O)=O)cc2n1 | 300 |
| C-H | CS(=O)(=O)c1ccc2ccc([CH]N)nc2c1 + [H] | 310 |
| C-N | [CH2]c1ccc2ccc(S(C)(=O)=O)cc2n1 + [NH2] | 313 |
| C-S | C[S](=O)=O + NCc1ccc2cc[c]cc2n1 | 345 |
| C-C | CS(=O)(=O)c1ccc2cc[c]nc2c1 + [CH2]N | 386 |
| N-H | CS(=O)(=O)c1ccc2ccc(C[NH])nc2c1 + [H] | 418 |
| C-H | [CH2]S(=O)(=O)c1ccc2ccc(CN)nc2c1 + [H] | 436 |
| C-H | CS(=O)(=O)c1ccc2[c]cc(CN)nc2c1 + [H] | 471 |
| C-H | CS(=O)(=O)c1ccc2c[c]c(CN)nc2c1 + [H] | 472 |
| C-H | CS(=O)(=O)c1c[c]c2ccc(CN)nc2c1 + [H] | 473 |
| C-H | CS(=O)(=O)c1[c]cc2ccc(CN)nc2c1 + [H] | 480 |
| C-H | CS(=O)(=O)c1[c]c2nc(CN)ccc2cc1 + [H] | 487 |

**C#CCc1c[nH]c(=O)nc1N**

| bond | radicals formed | bond dissociation enthalpy (kJ/mol) |
| --- | --- | --- |
| C-H | C#C[CH]c1c[nH]c(=O)nc1N + [H] | 336 |
| C-C | C#C[CH2] + Nc1[c]c[nH]c(=O)n1 | 397 |
| N-H | C#CCC1=C[N]C(=O)N=C1N + [H] | 422 |
| N-H | C#CCc1c[nH]c(=O)nc1[NH] + [H] | 439 |
| C-N | C#CCc1[c]nc(=O)[nH]c1 + [NH2] | 446 |
| C-H | C#CCc1[c][nH]c(=O)nc1N + [H] | 470 |
| C-C | [C]#C + [CH2]c1c[nH]c(=O)nc1N | 471 |
| C-H | [C]#CCc1c[nH]c(=O)nc1N + [H] | 559 |

**O=C(C=C(O)CF)CBr**

| bond | radicals formed | bond dissociation enthalpy (kJ/mol) |
| --- | --- | --- |
| C-Br | [CH2]C(=O)C=C(O)CF + [Br] | 258 |
| C-C | O=[C]C=C(O)CF + [CH2]Br | 358 |
| C-H | O=C(C=C(O)[CH]F)CBr + [H] | 372 |
| C-H | O=C([CH]Br)C=C(O)CF + [H] | 380 |
| O-H | [O]C(=CC(=O)CBr)CF + [H] | 399 |
| C-F | [CH2]C(O)=CC(=O)CBr + [F] | 412 |
| C-C | O=[C]CBr + [CH]=C(O)CF | 453 |
| C-H | O=C([C]=C(O)CF)CBr + [H] | 495 |
| C-O | O=C(C=[C]CF)CBr + [OH] | 504 |

**C#CCNC(=O)c1cccc(CO)c1**

| bond | radicals formed | bond dissociation enthalpy (kJ/mol) |
| --- | --- | --- |
| C-N | C#C[CH2] + [NH]C(=O)c1cccc(CO)c1 | 340 |
| C-H | C#C[CH]NC(=O)c1cccc(CO)c1 + [H] | 343 |
| C-O | C#CCNC(=O)c1cccc([CH2])c1 + [OH] | 343 |
| C-H | C#CCNC(=O)c1cccc([CH]O)c1 + [H] | 349 |
| C-N | C#CC[NH] + O=[C]c1cccc(CO)c1 | 403 |
| C-C | C#CCNC(=O)c1c[c]ccc1 + [CH2]O | 416 |
| C-C | C#CCN[C]=O + OCc1c[c]ccc1 | 425 |
| O-H | C#CCNC(=O)c1cccc(C[O])c1 + [H] | 439 |
| N-H | C#CC[N]C(=O)c1cccc(CO)c1 + [H] | 448 |
| C-H | C#CCNC(=O)c1[c]c(CO)ccc1 + [H] | 465 |
| C-H | C#CCNC(=O)c1[c]ccc(CO)c1 + [H] | 465 |
| C-H | C#CCNC(=O)c1c[c]cc(CO)c1 + [H] | 472 |
| C-H | C#CCNC(=O)c1cc[c]c(CO)c1 + [H] | 472 |
| C-C | [C]#C + [CH2]NC(=O)c1cccc(CO)c1 | 485 |
| C-H | [C]#CCNC(=O)c1cccc(CO)c1 + [H] | 559 |

**CCc1cccc2cc(C=O)[nH]c12**

| bond | radicals formed | bond dissociation enthalpy (kJ/mol) |
| --- | --- | --- |
| C-C | [CH3] + [CH2]c1cccc2cc(C=O)[nH]c12 | 320 |
| C-H | C[CH]c1cccc2cc(C=O)[nH]c12 + [H] | 362 |
| C-H | CCc1cccc2cc([C]=O)[nH]c12 + [H] | 387 |
| N-H | CCc1cccc2c1[N]C(C=O)=C2 + [H] | 395 |
| C-H | [CH2]Cc1cccc2cc(C=O)[nH]c12 + [H] | 423 |
| C-C | [CH2]C + O=Cc1cc2ccc[c]c2[nH]1 | 436 |
| C-C | CCc1cccc2c[c][nH]c12 + [CH]=O | 457 |
| C-H | CCc1[c]ccc2cc(C=O)[nH]c12 + [H] | 472 |
| C-H | CCc1c[c]cc2cc(C=O)[nH]c12 + [H] | 473 |
| C-H | CCc1cc[c]c2cc(C=O)[nH]c12 + [H] | 475 |
| C-H | CCc1cccc2[c]c(C=O)[nH]c12 + [H] | 502 |

**FC(=CC1CCC1)C1CC1**

| bond | radicals formed | bond dissociation enthalpy (kJ/mol) |
| --- | --- | --- |
| C-H | FC(=C[C]1CCC1)C1CC1 + [H] | 355 |
| C-H | FC(=CC1CCC1)[C]1CC1 + [H] | 404 |
| C-H | FC(=CC1C[CH]C1)C1CC1 + [H] | 420 |
| C-H | FC(=CC1[CH]CC1)C1CC1 + [H] | 422 |
| C-C | [CH]=C(F)C1CC1 + [CH]1CCC1 | 442 |
| C-H | FC(=CC1CCC1)C1[CH]C1 + [H] | 457 |
| C-H | FC(=[C]C1CCC1)C1CC1 + [H] | 467 |
| C-C | F[C]=CC1CCC1 + [CH]1CC1 | 480 |
| C-F | [F] + [C](=CC1CCC1)C1CC1 | 514 |